**Conformers, computed (isolated molecules, atoms numbered as in the SMILES, hydrogens last, machine-learned potential, ±0.4 kJ/mol)**

CCS(=O)(=O)/C(=C/CCO)c1n[nH]cc1[N+](=O)[O-]:

conformer: shape | energy above the lowest (kJ/mol)
1: C1-C2-S3-O4 -53°; C2-S3-C6-C7 76°; C6-C7-C8-C9 102°; C7-C8-C9-O10 -54°; C8-C9-O10-H29 -36°; hydrogen bond O10-H···N12 2.05 Å | 0.0
2: C1-C2-S3-O4 179°; C2-S3-C6-C7 107°; C6-C7-C8-C9 24°; C7-C8-C9-O10 64°; C8-C9-O10-H29 -82°; hydrogen bond O10-H···N12 2.08 Å | 2.6
3: C1-C2-S3-O4 69°; C2-S3-C6-C7 -69°; C6-C7-C8-C9 106°; C7-C8-C9-O10 -81°; C8-C9-O10-H29 35°; hydrogen bond O10-H···N12 2.03 Å | 3.0
4: C1-C2-S3-O4 60°; C2-S3-C6-C7 104°; C6-C7-C8-C9 22°; C7-C8-C9-O10 65°; C8-C9-O10-H29 -81°; hydrogen bond O10-H···N12 2.08 Å | 5.1
5: C1-C2-S3-O4 49°; C2-S3-C6-C7 110°; C6-C7-C8-C9 109°; C7-C8-C9-O10 176°; C8-C9-O10-H29 -180° | 7.9

CCS(=O)(=O)[C@@]1(OC)C[C@@]2(C(C)(C)C)C[C@H]2[C@@H]1CNC1CCC1:

1: C1-C2-S3-O4 41°; C2-S3-C6-O7 59°; S3-C6-O7-C8 66°; C9-C10-C11-C12 176°; C16-C17-C18-N19 -49°; hydrogen bond N19-H···O7 2.19 Å | 0.0
2: C1-C2-S3-O4 -66°; C2-S3-C6-O7 -84°; S3-C6-O7-C8 59°; C9-C10-C11-C12 -60°; C16-C17-C18-N19 -41°; hydrogen bond N19-H···O7 2.15 Å | 4.1
3: C1-C2-S3-O4 -74°; C2-S3-C6-O7 160°; S3-C6-O7-C8 55°; C9-C10-C11-C12 -178°; C16-C17-C18-N19 77° | 5.6
4: C1-C2-S3-O4 -66°; C2-S3-C6-O7 -84°; S3-C6-O7-C8 59°; C9-C10-C11-C12 -179°; C16-C17-C18-N19 -43°; hydrogen bond N19-H···O7 2.14 Å | 6.5
5: C1-C2-S3-O4 -141°; C2-S3-C6-O7 46°; S3-C6-O7-C8 59°; C9-C10-C11-C12 61°; C16-C17-C18-N19 57° | 6.5

CCS(=O)(=O)[C@@]1(OC)C[C@@]2(C(C)(C)C)C[C@H]2[C@H]1CNC1CCC1:

1: C1-C2-S3-O4 62°; C2-S3-C6-O7 51°; S3-C6-O7-C8 62°; C9-C10-C11-C12 -178°; C16-C17-C18-N19 -59° | 0.0
2: C1-C2-S3-O4 -67°; C2-S3-C6-O7 -51°; S3-C6-O7-C8 -82°; C9-C10-C11-C12 59°; C16-C17-C18-N19 -67° | 0.9
3: C1-C2-S3-O4 65°; C2-S3-C6-O7 -50°; S3-C6-O7-C8 -70°; C9-C10-C11-C12 53°; C16-C17-C18-N19 -158°; hydrogen bond N19-H···O4 2.14 Å | 1.7
4: C1-C2-S3-O4 57°; C2-S3-C6-O7 48°; S3-C6-O7-C8 61°; C9-C10-C11-C12 -57°; C16-C17-C18-N19 -164°; hydrogen bond N19-H···O4 2.18 Å | 4.2
5: C1-C2-S3-O4 61°; C2-S3-C6-O7 52°; S3-C6-O7-C8 62°; C9-C10-C11-C12 -177°; C16-C17-C18-N19 -58° | 5.0

CCS(=O)(=O)[C@@]1(S)CS[C@@](C)(C(F)(F)CCO)O[C@H]1N:

1: C1-C2-S3-O4 -72°; C2-S3-C6-S7 41°; S3-C6-S7-H26 -83°; S9-C10-C12-F13 -64°; C10-C12-C15-C16 176°; hydrogen bond N20-H···O5 2.22 Å | 0.0
2: C1-C2-S3-O4 -73°; C2-S3-C6-S7 30°; S3-C6-S7-H26 -81°; S9-C10-C12-F13 -62°; C10-C12-C15-C16 173°; S3 on C6 axial; S7 on C6 equatorial; C11 on C10 axial; C12 on C10 equatorial; N20 on C19 equatorial | 5.6
3: C1-C2-S3-O4 -73°; C2-S3-C6-S7 43°; S3-C6-S7-H26 56°; S9-C10-C12-F13 -174°; C10-C12-C15-C16 -88°; hydrogen bond N20-H···O5 2.29 Å | 8.0
4: C1-C2-S3-O4 -170°; C2-S3-C6-S7 31°; S3-C6-S7-H26 -84°; S9-C10-C12-F13 -177°; C10-C12-C15-C16 176°; hydrogen bond N20-H···O5 2.18 Å | 11.2
5: C1-C2-S3-O4 -63°; C2-S3-C6-S7 -61°; S3-C6-S7-H26 -69°; S9-C10-C12-F13 -68°; C10-C12-C15-C16 -176°; hydrogen bond N20-H···O5 2.27 Å | 16.2

CCS(=O)(=O)[C@@]1(S)CS[C@](C)(C(F)(F)CCO)O[C@@H]1N:

1: C1-C2-S3-O4 70°; C2-S3-C6-S7 52°; S3-C6-S7-H26 42°; S9-C10-C12-F13 58°; C10-C12-C15-C16 176°; S3 on C6 equatorial; S7 on C6 axial; C11 on C10 axial; C12 on C10 equatorial; N20 on C19 equatorial | 0.0
2: C1-C2-S3-O4 63°; C2-S3-C6-S7 49°; S3-C6-S7-H26 176°; S9-C10-C12-F13 -61°; C10-C12-C15-C16 -176° | 4.8
3: C1-C2-S3-O4 -75°; C2-S3-C6-S7 46°; S3-C6-S7-H26 -65°; S9-C10-C12-F13 -174°; C10-C12-C15-C16 -174° | 6.9
4: C1-C2-S3-O4 -77°; C2-S3-C6-S7 -73°; S3-C6-S7-H26 -44°; S9-C10-C12-F13 -52°; C10-C12-C15-C16 172° | 7.2
5: C1-C2-S3-O4 67°; C2-S3-C6-S7 -171°; S3-C6-S7-H26 -106°; S9-C10-C12-F13 57°; C10-C12-C15-C16 66°; hydrogen bond O17-H···O18 1.94 Å; hydrogen bond N20-H···O5 2.17 Å | 8.0

CCS(=O)(=O)[C@@H]1C[C@@H](C(C)=O)C[C@@](F)(SC)C1:

1: C1-C2-S3-O4 -173°; C2-S3-C6-C7 -63°; C7-C8-C9-C10 179°; C12-C13-S15-C16 170°; S3 on C6 equatorial; C9 on C8 axial; F14 on C13 equatorial; S15 on C13 axial | 0.0
2: C1-C2-S3-O4 151°; C2-S3-C6-C7 -179°; C7-C8-C9-C10 -15°; C12-C13-S15-C16 -58°; S3 on C6 equatorial; C9 on C8 axial; F14 on C13 equatorial; S15 on C13 axial | 14.1
3: C1-C2-S3-O4 62°; C2-S3-C6-C7 -173°; C7-C8-C9-C10 -27°; C12-C13-S15-C16 -179°; S3 on C6 equatorial; C9 on C8 axial; F14 on C13 equatorial; S15 on C13 axial | 18.0
4: C1-C2-S3-O4 -174°; C2-S3-C6-C7 -64°; C7-C8-C9-C10 -167°; C12-C13-S15-C16 -65° | 22.6
5: C1-C2-S3-O4 -63°; C2-S3-C6-C7 -69°; C7-C8-C9-C10 -166°; C12-C13-S15-C16 176° | 23.5